Proton affinities (computed, isolated molecules, 298.15 K, ±0.5 kcal/mol)

COCC(=O)CC(=O)[Si](C)(C)C:

ion formed	atom	proton affinity (kcal/mol)
COCC(=O)CC(=[OH+])[Si](C)(C)C	O	214.3

CC(=O)OCC(C)CCc1ccccc1:

ion formed	atom	proton affinity (kcal/mol)
CC(=[OH+])OCC(C)CCc1ccccc1	O	206.5
CC(=O)[OH+]CC(C)CCc1ccccc1	O	195.5

CC(C)(C)CC(=O)CC=O:

ion formed	atom	proton affinity (kcal/mol)
CC(C)(C)CC(=[OH+])CC=O	O	206.1

C#CCNc1cccc(C=O)c1:

ion formed	atom	proton affinity (kcal/mol)
C#CC[NH2+]c1cccc(C=O)c1	N	212.6
C#CCNc1cccc(C=[OH+])c1	O	206.0